**Conformers (computed, gas phase, atoms numbered as in the SMILES, hydrogens last, machine-learned potential, ±0.4 kJ/mol)**

CC(C)(C)[C@H]1C[C@H](C(=O)O)CC[C@H]1O

conformer	shape	energy above the lowest (kJ/mol)
1	C1-C2-C5-C6 -45°; C6-C7-C8-O9 -129°; C7-C8-O10-H28 179°; C12-C13-O14-H34 -55°; C2 on C5 equatorial; C8 on C7 axial; O14 on C13 axial	0.00
2	C1-C2-C5-C6 -46°; C6-C7-C8-O9 10°; C7-C8-O10-H28 -177°; C12-C13-O14-H34 -57°; C2 on C5 equatorial; C8 on C7 axial; O14 on C13 axial	1.76
3	C1-C2-C5-C6 -166°; C6-C7-C8-O9 -129°; C7-C8-O10-H28 178°; C12-C13-O14-H34 -169°; C2 on C5 equatorial; C8 on C7 axial; O14 on C13 axial	4.13
4	C1-C2-C5-C6 -170°; C6-C7-C8-O9 11°; C7-C8-O10-H28 -177°; C12-C13-O14-H34 69°; C2 on C5 equatorial; C8 on C7 axial; O14 on C13 axial	6.21

CC(C)(C)[C@H]1C[C@@H](C(=O)O)CC[C@H]1O

conformer	shape	energy above the lowest (kJ/mol)
1	C1-C2-C5-C6 -46°; C6-C7-C8-O9 109°; C7-C8-O10-H28 178°; C12-C13-O14-H34 -53°; C2 on C5 equatorial; C8 on C7 equatorial; O14 on C13 axial	0.00
2	C1-C2-C5-C6 75°; C6-C7-C8-O9 10°; C7-C8-O10-H28 -179°; C12-C13-O14-H34 -56°; C2 on C5 equatorial; C8 on C7 equatorial; O14 on C13 axial	0.82
3	C1-C2-C5-C6 -167°; C6-C7-C8-O9 -102°; C7-C8-O10-H28 -178°; C12-C13-O14-H34 -54°; C2 on C5 equatorial; C8 on C7 equatorial; O14 on C13 axial	2.99
4	C1-C2-C5-C6 -166°; C6-C7-C8-O9 -106°; C7-C8-O10-H28 -178°; C12-C13-O14-H34 -167°; C2 on C5 equatorial; C8 on C7 equatorial; O14 on C13 axial	6.65
5	C1-C2-C5-C6 -47°; C6-C7-C8-O9 -58°; C7-C8-O10-H28 -180°; C12-C13-O14-H34 58°; C2 on C5 equatorial; C8 on C7 equatorial; O14 on C13 axial	8.00

CC(C)(C)[C@H]1C[C@@H](C(=O)O)CC[C@@H]1O

conformer	shape	energy above the lowest (kJ/mol)
1	C1-C2-C5-C6 39°; C6-C7-C8-O9 104°; C7-C8-O10-H28 178°; C12-C13-O14-H34 50°; C2 on C5 equatorial; C8 on C7 equatorial; O14 on C13 equatorial	0.00
2	C1-C2-C5-C6 39°; C6-C7-C8-O9 20°; C7-C8-O10-H28 -178°; C12-C13-O14-H34 50°; C2 on C5 equatorial; C8 on C7 equatorial; O14 on C13 equatorial	0.60
3	C1-C2-C5-C6 40°; C6-C7-C8-O9 17°; C7-C8-O10-H28 -178°; C12-C13-O14-H34 -61°; C2 on C5 equatorial; C8 on C7 equatorial; O14 on C13 equatorial	1.71
4	C1-C2-C5-C6 39°; C6-C7-C8-O9 -115°; C7-C8-O10-H28 -179°; C12-C13-O14-H34 51°; C2 on C5 equatorial; C8 on C7 equatorial; O14 on C13 equatorial	3.12

CC(C)(C)[C@H]1C[C@H](C(=O)O[C@H]2CCCCS2)CC[C@@H]1C=O

conformer	shape	energy above the lowest (kJ/mol)
1	C1-C2-C5-C6 165°; C6-C7-C8-O9 -135°; C7-C8-O10-C11 -179°; C8-O10-C11-C12 83°; C18-C19-C20-O21 107°	0.00
2	C1-C2-C5-C6 -52°; C6-C7-C8-O9 0°; C7-C8-O10-C11 179°; C8-O10-C11-C12 88°; C18-C19-C20-O21 -101°	1.30
3	C1-C2-C5-C6 -173°; C6-C7-C8-O9 1°; C7-C8-O10-C11 175°; C8-O10-C11-C12 150°; C18-C19-C20-O21 -100°	1.65
4	C1-C2-C5-C6 -56°; C6-C7-C8-O9 128°; C7-C8-O10-C11 179°; C8-O10-C11-C12 84°; C18-C19-C20-O21 -103°	8.58
5	C1-C2-C5-C6 46°; C6-C7-C8-O9 -105°; C7-C8-O10-C11 -175°; C8-O10-C11-C12 86°; C18-C19-C20-O21 114°	11.49